## Isomers, computed (isolated molecules, 298.15 K, ±0.012 eV)

### C12H19N5O5S2

isomer,relative enthalpy (eV)
CS(=O)(=O)c1cnncc1NS(=O)(=O)[C@@H]1CC[C@@H]2[C@@H](NO)C[C@@H]2N1,0.000
CS(=O)(=O)c1cnncc1NS(=O)(=O)[C@@H]1CC[C@@H]2[C@H](C[C@H]2NO)N1,0.276
CS(=O)(=O)c1cnncc1NS(=O)(=O)[C@@H]1CC[C@H]2[C@@H](NO)C[C@@H]2N1,0.329
CS(=O)(=O)c1cnncc1NS(=O)(=O)[C@@H]1CC[C@@H]2[C@H](NO)C[C@H]2N1,0.365

### C17H17N5OS

isomer,relative enthalpy (eV)
Nc1ccc(O[C@@H]2CCSC2)n1/C=N/c1ccc2cnncc2c1,0.000
Nc1ccc(O[C@@H]2CCSC2)n1/C=N\c1ccc2cnncc2c1,0.311

### C7H10ClF2N

isomer,relative enthalpy (eV)
C=C[C@@H](CCl)N/C=C/C(F)F,0.000
C=C[C@@H](CCl)N/C=C\C(F)F,0.101

### C11H19N

isomer,relative enthalpy (eV)
CN(C)/C(=C/C1CCC1)C1CC1,0.000
CN(C)/C(=C\C1CCC1)C1CC1,0.109